Bond lengths and angles (computed, gas phase, atoms numbered as in the SMILES, hydrogens last):

CCCNS(=O)(=O)c1cccc(N)c1:

bond: length (Å)
- C1-C2: 1.521
- C2-C3: 1.518
- C3-N4: 1.462
- N4-S5: 1.634
- S5=O6: 1.426
- S5=O7: 1.426
- S5-C8: 1.766
- C8:C9: 1.391
- C9:C10: 1.390
- C10:C11: 1.389
- C11:C12: 1.397
- C12-N13: 1.393
- C12:C14: 1.397
- C14:C8: 1.388

angle: value (degrees)
- C1-C2-C3: 111.2
- C2-C3-N4: 110.3
- C3-N4-S5: 118.9
- N4-S5-O6: 106.8
- N4-S5-O7: 105.8
- N4-S5-C8: 105.7
- O6-S5-O7: 122.2
- O6-S5-C8: 107.3
- O7-S5-C8: 107.9
- S5-C8-C9: 119.2
- S5-C8-C14: 118.8
- C9-C8-C14: 121.9
- C8-C9-C10: 118.1
- C9-C10-C11: 120.8

COCC(=O)OCC(C)=O:

bond: length (Å)
- C1-O2: 1.417
- O2-C3: 1.391
- C3-C4: 1.515
- C4=O5: 1.199
- C4-O6: 1.351
- O6-C7: 1.414
- C7-C8: 1.521
- C8-C9: 1.503
- C8=O10: 1.206

angle: value (degrees)
- C1-O2-C3: 112.5
- O2-C3-C4: 113.3
- C3-C4-O5: 126.6
- C3-C4-O6: 109.6
- O5-C4-O6: 123.8
- C4-O6-C7: 113.9
- O6-C7-C8: 111.6
- C7-C8-C9: 115.2
- C7-C8-O10: 121.4
- C9-C8-O10: 123.5